Calculated bonds broken and formed (isolated molecules, 298.15 K, bond dissociation enthalpies in kJ/mol, ±2 kJ/mol)

CP(C)CC(=O)CO + chlorine, ClCl → CP(C)CCl + O=C(Cl)CO: ΔH -98.4 kJ/mol
  broken: C-C in CP(C)CC(=O)CO 347.6, Cl-Cl in chlorine, ClCl 242.0
  formed: C-Cl in CP(C)CCl 333.1, C-Cl in O=C(Cl)CO 354.9

CP(C)CC(=O)Cc1ccc(Cl)cc1 + hydrogen chloride, Cl → ClCc1ccc(Cl)cc1 + CP(C)CC=O: ΔH 61.5 kJ/mol
  broken: C-C in CP(C)CC(=O)Cc1ccc(Cl)cc1 297.9, Cl-H in hydrogen chloride, Cl 431.1
  formed: C-Cl in ClCc1ccc(Cl)cc1 297.4, C-H in CP(C)CC=O 370.1

CS(=O)(=O)CC(=O)CC(=O)O + ammonia, N → NC(=O)CC(=O)O + dimethyl sulfone, CS(C)(=O)=O: ΔH -49.5 kJ/mol
  broken: C-C in CS(=O)(=O)CC(=O)CC(=O)O 366.5, N-H in ammonia, N 448.6
  formed: C-N in NC(=O)CC(=O)O 426.9, C-H in dimethyl sulfone, CS(C)(=O)=O 437.7

CS(=O)(=O)CC(=O)CC(N)=O + methane, C → CCC(=O)CS(C)(=O)=O + formamide, NC=O: ΔH 32.4 kJ/mol
  broken: C-C in CS(=O)(=O)CC(=O)CC(N)=O 342.2, C-H in methane, C 438.0
  formed: C-C in CCC(=O)CS(C)(=O)=O 355.2, C-H in formamide, NC=O 392.6